**Calculated effects of one substituent (gas phase, 298.15 K, ±0.02 eV)**

Bond dissociation enthalpy

substituent: molecule; product; bond dissociation enthalpy (eV)
- amino: NCC(=O)CC=O; N[CH]C(=O)CC=O + [H]; 3.308
- dimethylamino: CN(C)CC(=O)CC=O; CN(C)[CH]C(=O)CC=O + [H]; 3.360
- hydroxy: O=CCC(=O)CO; O=CCC(=O)[CH]O + [H]; 3.468
- vinyl: C=CCC(=O)CC=O; C=C[CH]C(=O)CC=O + [H]; 3.470
- acetamido: CC(=O)NCC(=O)CC=O; CC(=O)N[CH]C(=O)CC=O + [H]; 3.480
- mercapto: O=CCC(=O)CS; O=CCC(=O)[CH]S + [H]; 3.502
- azido: [N-]=[N+]=NCC(=O)CC=O; [N-]=[N+]=N[CH]C(=O)CC=O + [H]; 3.514
- phenyl: O=CCC(=O)Cc1ccccc1; O=CCC(=O)[CH]c1ccccc1 + [H]; 3.646
- 4-cyanophenyl: N#Cc1ccc(CC(=O)CC=O)cc1; N#Cc1ccc([CH]C(=O)CC=O)cc1 + [H]; 3.661
- methoxy: COCC(=O)CC=O; CO[CH]C(=O)CC=O + [H]; 3.665
- ethynyl: C#CCC(=O)CC=O; C#C[CH]C(=O)CC=O + [H]; 3.675
- methylthio: CSCC(=O)CC=O; CS[CH]C(=O)CC=O + [H]; 3.677
- cyclopropyl: O=CCC(=O)CC1CC1; O=CCC(=O)[CH]C1CC1 + [H]; 3.786
- acetoxy: CC(=O)OCC(=O)CC=O; CC(=O)O[CH]C(=O)CC=O + [H]; 3.885
- chloro: O=CCC(=O)CCl; O=CCC(=O)[CH]Cl + [H]; 3.909
- sulfooxy: O=CCC(=O)COS(=O)(=O)O; O=CCC(=O)[CH]OS(=O)(=O)O + [H]; 3.911
- cyano: N#CCC(=O)CC=O; N#C[CH]C(=O)CC=O + [H]; 3.914
- formyl: O=CCC(=O)CC=O; O=C[CH]C(=O)CC=O + [H]; 3.915
- methyl: CCC(=O)CC=O; C[CH]C(=O)CC=O + [H]; 3.937
- ethyl: CCCC(=O)CC=O; CC[CH]C(=O)CC=O + [H]; 3.956
- acetyl: CC(=O)CC(=O)CC=O; CC(=O)[CH]C(=O)CC=O + [H]; 3.960
- fluoro: O=CCC(=O)CF; O=CCC(=O)[CH]F + [H]; 3.960
- carbamoyl: NC(=O)CC(=O)CC=O; NC(=O)[CH]C(=O)CC=O + [H]; 3.960
- isopropyl: CC(C)CC(=O)CC=O; CC(C)[CH]C(=O)CC=O + [H]; 3.962
- benzyl: O=CCC(=O)CCc1ccccc1; O=CCC(=O)[CH]Cc1ccccc1 + [H]; 3.965
- azidocarbonyl: [N-]=[N+]=NC(=O)CC(=O)CC=O; [N-]=[N+]=NC(=O)[CH]C(=O)CC=O + [H]; 3.968
- tert-butyl: CC(C)(C)CC(=O)CC=O; CC(C)(C)[CH]C(=O)CC=O + [H]; 3.984
- bromo: O=CCC(=O)CBr; O=CCC(=O)[CH]Br + [H]; 3.986
- methoxycarbonyl: COC(=O)CC(=O)CC=O; COC(=O)[CH]C(=O)CC=O + [H]; 3.990
- carboxy: O=CCC(=O)CC(=O)O; O=CCC(=O)[CH]C(=O)O + [H]; 4.037
- aminomethyl: NCCC(=O)CC=O; NC[CH]C(=O)CC=O + [H]; 4.049
- hydroxymethyl: O=CCC(=O)CCO; O=CCC(=O)[CH]CO + [H]; 4.062
- nitro: O=CCC(=O)C[N+](=O)[O-]; O=CCC(=O)[CH][N+](=O)[O-] + [H]; 4.107
- H: CC(=O)CC=O; [CH2]C(=O)CC=O + [H]; 4.157
- methylsulfonyl: CS(=O)(=O)CC(=O)CC=O; CS(=O)(=O)[CH]C(=O)CC=O + [H]; 4.229
- trifluoromethyl: O=CCC(=O)CC(F)(F)F; O=CCC(=O)[CH]C(F)(F)F + [H]; 4.318

substituent: molecule; product; bond dissociation enthalpy (eV)
- formyl: COC(=O)CC(=O)CC=O; COC(=O)[CH]C(=O)CC=O + [H]; 3.990
- acetyl: COC(=O)CC(=O)CC(C)=O; COC(=O)[CH]C(=O)CC(C)=O + [H]; 3.993
- H: COC(=O)CC(C)=O; COC(=O)[CH]C(C)=O + [H]; 3.994
- methoxycarbonyl: COC(=O)CC(=O)CC(=O)OC; COC(=O)[CH]C(=O)CC(=O)OC + [H]; 3.996
- nitro: COC(=O)CC(=O)C[N+](=O)[O-]; COC(=O)[CH]C(=O)C[N+](=O)[O-] + [H]; 3.997
- tert-butyl: COC(=O)CC(=O)CC(C)(C)C; COC(=O)[CH]C(=O)CC(C)(C)C + [H]; 3.998
- carboxy: COC(=O)CC(=O)CC(=O)O; COC(=O)[CH]C(=O)CC(=O)O + [H]; 3.999
- trimethylsilyl: COC(=O)CC(=O)C[Si](C)(C)C; COC(=O)[CH]C(=O)C[Si](C)(C)C + [H]; 4.001
- methylthio: COC(=O)CC(=O)CSC; COC(=O)[CH]C(=O)CSC + [H]; 4.006
- methyl: CCC(=O)CC(=O)OC; CCC(=O)[CH]C(=O)OC + [H]; 4.006
- hydroxymethyl: COC(=O)CC(=O)CCO; COC(=O)[CH]C(=O)CCO + [H]; 4.017
- amino: COC(=O)CC(=O)CN; COC(=O)[CH]C(=O)CN + [H]; 4.018
- difluoromethyl: COC(=O)CC(=O)CC(F)F; COC(=O)[CH]C(=O)CC(F)F + [H]; 4.019
- aminomethyl: COC(=O)CC(=O)CCN; COC(=O)[CH]C(=O)CCN + [H]; 4.019
- benzyl: COC(=O)CC(=O)CCc1ccccc1; COC(=O)[CH]C(=O)CCc1ccccc1 + [H]; 4.020
- vinyl: C=CCC(=O)CC(=O)OC; C=CCC(=O)[CH]C(=O)OC + [H]; 4.021
- mercapto: COC(=O)CC(=O)CS; COC(=O)[CH]C(=O)CS + [H]; 4.023
- carbamoyl: COC(=O)CC(=O)CC(N)=O; COC(=O)[CH]C(=O)CC(N)=O + [H]; 4.024
- acetamido: COC(=O)CC(=O)CNC(C)=O; COC(=O)[CH]C(=O)CNC(C)=O + [H]; 4.024
- cyclopropyl: COC(=O)CC(=O)CC1CC1; COC(=O)[CH]C(=O)CC1CC1 + [H]; 4.026
- ethyl: CCCC(=O)CC(=O)OC; CCCC(=O)[CH]C(=O)OC + [H]; 4.028
- phenyl: COC(=O)CC(=O)Cc1ccccc1; COC(=O)[CH]C(=O)Cc1ccccc1 + [H]; 4.037
- acetoxy: COC(=O)CC(=O)COC(C)=O; COC(=O)[CH]C(=O)COC(C)=O + [H]; 4.039
- methylsulfonyl: COC(=O)CC(=O)CS(C)(=O)=O; COC(=O)[CH]C(=O)CS(C)(=O)=O + [H]; 4.039
- isopropyl: COC(=O)CC(=O)CC(C)C; COC(=O)[CH]C(=O)CC(C)C + [H]; 4.047
- bromo: COC(=O)CC(=O)CBr; COC(=O)[CH]C(=O)CBr + [H]; 4.048
- trifluoromethyl: COC(=O)CC(=O)CC(F)(F)F; COC(=O)[CH]C(=O)CC(F)(F)F + [H]; 4.050
- chloro: COC(=O)CC(=O)CCl; COC(=O)[CH]C(=O)CCl + [H]; 4.072
- cyano: COC(=O)CC(=O)CC#N; COC(=O)[CH]C(=O)CC#N + [H]; 4.074
- ethynyl: C#CCC(=O)CC(=O)OC; C#CCC(=O)[CH]C(=O)OC + [H]; 4.077
- dimethylamino: COC(=O)CC(=O)CN(C)C; COC(=O)[CH]C(=O)CN(C)C + [H]; 4.078
- fluoro: COC(=O)CC(=O)CF; COC(=O)[CH]C(=O)CF + [H]; 4.079
- hydroxy: COC(=O)CC(=O)CO; COC(=O)[CH]C(=O)CO + [H]; 4.082
- methoxy: COCC(=O)CC(=O)OC; COCC(=O)[CH]C(=O)OC + [H]; 4.108

Proton affinity

substituent: molecule; product; proton affinity (eV)
- nitro: O=C1C=CC(=O)C([N+](=O)[O-])=C1; O=C1C=CC(=[OH+])C=C1[N+](=O)[O-]; 7.807
- trifluoromethyl: O=C1C=CC(=O)C(C(F)(F)F)=C1; O=C1C=CC(=[OH+])C=C1C(F)(F)F; 7.938
- methylsulfonyl: CS(=O)(=O)C1=CC(=O)C=CC1=O; CS(=O)(=O)C1=CC(=[OH+])C=CC1=O; 8.051
- difluoromethyl: O=C1C=CC(=O)C(C(F)F)=C1; O=C1C=CC(=[OH+])C=C1C(F)F; 8.083
- formyl: O=CC1=CC(=O)C=CC1=O; O=CC1=CC(=[OH+])C=CC1=O; 8.102
- fluoro: O=C1C=CC(=O)C(F)=C1; O=C1C=CC(=[OH+])C=C1F; 8.159
- cyanomethyl: N#CCC1=CC(=O)C=CC1=O; N#CCC1=CC(=[OH+])C=CC1=O; 8.191
- chloro: O=C1C=CC(=O)C(Cl)=C1; O=C1C=CC(=[OH+])C=C1Cl; 8.250
- bromo: O=C1C=CC(=O)C(Br)=C1; O=C1C=CC(=[OH+])C=C1Br; 8.279
- trifluoromethoxy: O=C1C=CC(=O)C(OC(F)(F)F)=C1; O=C1C=CC(=[OH+])C=C1OC(F)(F)F; 8.299
- methylsulfinyl: CS(=O)C1=CC(=O)C=CC1=O; CS(=O)C1=CC(=[OH+])C=CC1=O; 8.310
- fluoromethyl: O=C1C=CC(=O)C(CF)=C1; O=C1C=CC(=[OH+])C=C1CF; 8.326
- ethynyl: C#CC1=CC(=O)C=CC1=O; C#CC1=CC(=[OH+])C=CC1=O; 8.412
- 4-pyridyl: O=C1C=CC(=O)C(c2ccncc2)=C1; O=C1C=CC(=[OH+])C=C1c1ccncc1; 8.440
- 4-cyanophenyl: N#Cc1ccc(C2=CC(=O)C=CC2=O)cc1; N#Cc1ccc(C2=CC(=[OH+])C=CC2=O)cc1; 8.446
- propargyl: C#CCC1=CC(=O)C=CC1=O; C#CCC1=CC(=[OH+])C=CC1=O; 8.470
- carboxymethyl: O=C1C=CC(=O)C(CC(=O)O)=C1; O=C(O)CC1=CC(=[OH+])C=CC1=O; 8.470
- methyl: CC1=CC(=O)C=CC1=O; CC1=CC(=[OH+])C=CC1=O; 8.488
- 4-(trifluoromethyl)phenyl: O=C1C=CC(=O)C(c2ccc(C(F)(F)F)cc2)=C1; O=C1C=CC(=[OH+])C=C1c1ccc(C(F)(F)F)cc1; 8.527
- isopropyl: CC(C)C1=CC(=O)C=CC1=O; CC(C)C1=CC(=[OH+])C=CC1=O; 8.587
- methoxymethyl: COCC1=CC(=O)C=CC1=O; COCC1=CC(=[OH+])C=CC1=O; 8.589
- trimethylsilyl: C[Si](C)(C)C1=CC(=O)C=CC1=O; C[Si](C)(C)C1=CC(=[OH+])C=CC1=O; 8.590
- isopropenyl: C=C(C)C1=CC(=O)C=CC1=O; C=C(C)C1=CC(=[OH+])C=CC1=O; 8.590
- acetoxy: CC(=O)OC1=CC(=O)C=CC1=O; CC(=O)OC1=CC(=[OH+])C=CC1=O; 8.591
- vinyl: C=CC1=CC(=O)C=CC1=O; C=CC1=CC(=[OH+])C=CC1=O; 8.598
- tert-butyl: CC(C)(C)C1=CC(=O)C=CC1=O; CC(C)(C)C1=CC(=[OH+])C=CC1=O; 8.610
- hydroxy: O=C1C=CC(=O)C(O)=C1; O=C1C=CC(=[OH+])C=C1O; 8.622
- 2-hydroxyethyl: O=C1C=CC(=O)C(CCO)=C1; O=C1C=CC(=[OH+])C=C1CCO; 8.630
- cyclobutyl: O=C1C=CC(=O)C(C2CCC2)=C1; O=C1C=CC(=[OH+])C=C1C1CCC1; 8.634
- benzyl: O=C1C=CC(=O)C(Cc2ccccc2)=C1; O=C1C=CC(=[OH+])C=C1Cc1ccccc1; 8.640
- 4-chlorophenyl: O=C1C=CC(=O)C(c2ccc(Cl)cc2)=C1; O=C1C=CC(=[OH+])C=C1c1ccc(Cl)cc1; 8.721
- phenyl: O=C1C=CC(=O)C(c2ccccc2)=C1; O=C1C=CC(=[OH+])C=C1c1ccccc1; 8.775
- methoxy: COC1=CC(=O)C=CC1=O; COC1=CC(=[OH+])C=CC1=O; 8.797
- phenoxy: O=C1C=CC(=O)C(Oc2ccccc2)=C1; O=C1C=CC(=[OH+])C=C1Oc1ccccc1; 8.890
- 4-methylphenyl: Cc1ccc(C2=CC(=O)C=CC2=O)cc1; Cc1ccc(C2=CC(=[OH+])C=CC2=O)cc1; 8.914
- methylthio: CSC1=CC(=O)C=CC1=O; CSC1=CC(=[OH+])C=CC1=O; 8.967
- 2-furyl: O=C1C=CC(=O)C(c2ccco2)=C1; O=C1C=CC(=[OH+])C=C1c1ccco1; 9.002
- 4-methoxyphenyl: COc1ccc(C2=CC(=O)C=CC2=O)cc1; COc1ccc(C2=CC(=[OH+])C=CC2=O)cc1; 9.136
- amino: NC1=CC(=O)C=CC1=O; NC1=CC(=[OH+])C=CC1=O; 9.202
- 4-aminophenyl: Nc1ccc(C2=CC(=O)C=CC2=O)cc1; Nc1ccc(C2=CC(=[OH+])C=CC2=O)cc1; 9.397